Enthalpies of homolysis, calculated (isolated molecules, 298.15 K, ±0.02 eV)

CSC1COC(=O)C1B(O)O:

bond: radicals formed; enthalpy of homolysis (eV)
B-O: CSC1COC(=O)C1[B]O + hydroxyl radical, [OH]; 6.538
O-H: CSC1COC(=O)C1B([O])O + hydrogen atom, [H]; 5.064
C-B: CSC1[CH]C(=O)OC1 + O[B]O; 4.399
C-H: CSC1[CH]OC(=O)C1B(O)O + hydrogen atom, [H]; 4.147
C-H: [CH2]SC1COC(=O)C1B(O)O + hydrogen atom, [H]; 4.081
C-H: CS[C]1COC(=O)C1B(O)O + hydrogen atom, [H]; 4.007
C-H: CSC1COC(=O)[C]1B(O)O + hydrogen atom, [H]; 3.826
C-S: methyl radical, [CH3] + O=C1OCC([S])C1B(O)O; 3.225
C-S: C[S] + O=C1OC[CH]C1B(O)O; 3.038

C#CCS(=O)(=O)NCC(=O)OC:

C-H: [C]#CCS(=O)(=O)NCC(=O)OC + hydrogen atom, [H]; 5.810
C-C: [C]#C + [CH2]S(=O)(=O)NCC(=O)OC; 5.400
N-H: C#CCS(=O)(=O)[N]CC(=O)OC + hydrogen atom, [H]; 4.605
C-O: C#CCS(=O)(=O)NC[C]=O + methoxy radical, C[O]; 4.410
C-H: C#CCS(=O)(=O)NCC(=O)O[CH2] + hydrogen atom, [H]; 4.346
C-H: C#C[CH]S(=O)(=O)NCC(=O)OC + hydrogen atom, [H]; 3.943
C-C: C#CCS(=O)(=O)N[CH2] + CO[C]=O; 3.894
C-O: C#CCS(=O)(=O)NCC([O])=O + methyl radical, [CH3]; 3.889
C-H: C#CCS(=O)(=O)N[CH]C(=O)OC + hydrogen atom, [H]; 3.725
C-N: C#CCS([NH])(=O)=O + [CH2]C(=O)OC; 3.717
N-S: C#CC[S](=O)=O + COC(=O)C[NH]; 3.265
C-S: C#C[CH2] + COC(=O)CN[S](=O)=O; 2.637

CCC(Br)[N+](=O)[O-]:

C-H: [CH2]CC(Br)[N+](=O)[O-] + hydrogen atom, [H]; 4.430
C-H: C[CH]C(Br)[N+](=O)[O-] + hydrogen atom, [H]; 4.222
C-H: CC[C](Br)[N+](=O)[O-] + hydrogen atom, [H]; 4.090
C-C: methyl radical, [CH3] + [CH2]C(Br)[N+](=O)[O-]; 3.897
C-C: ethyl radical, [CH2]C + O=[N+]([O-])[CH]Br; 3.825
C-Br: CC[CH][N+](=O)[O-] + bromine atom, [Br]; 2.721
C-N: CC[CH]Br + O=[N+][O-]; 2.426

N=C(C[SiH3])OCCl:

N-H: [N]=C(C[SiH3])OCCl + hydrogen atom, [H]; 4.304
C-H: N=C(C[SiH3])O[CH]Cl + hydrogen atom, [H]; 4.214
C-H: N=C([CH][SiH3])OCCl + hydrogen atom, [H]; 4.057
C-O: N=[C]C[SiH3] + [O]CCl; 4.048
C-C: N=[C]OCCl + [CH2][SiH3]; 4.038
Si-H: N=C(C[SiH2])OCCl + hydrogen atom, [H]; 4.016
C-Cl: [CH2]OC(=N)C[SiH3] + chlorine atom, [Cl]; 3.546
C-Si: [CH2]C(=N)OCCl + [SiH3]; 3.519
C-O: N=C([O])C[SiH3] + [CH2]Cl; 3.280

CN(C)c1nc(C(F)(F)F)c[nH]1:

C-H: CN(C)c1nc(C(F)(F)F)[c][nH]1 + hydrogen atom, [H]; 5.270
C-F: CN(C)c1nc([C](F)F)c[nH]1 + fluorine atom, [F]; 5.268
C-C: CN(C)c1n[c]c[nH]1 + F[C](F)F; 5.063
C-N: C[N]C + FC(F)(F)c1c[nH][c]n1; 4.518
C-H: [CH2]N(C)c1nc(C(F)(F)F)c[nH]1 + hydrogen atom, [H]; 3.971
N-H: CN(C)C1=NC(C(F)(F)F)=C[N]1 + hydrogen atom, [H]; 3.404
C-N: methyl radical, [CH3] + C[N]c1nc(C(F)(F)F)c[nH]1; 2.929